## Interaction energies, calculated (isolated molecules, molecules kept rigid in the shapes that they have in contact, zero with the same shapes far apart, ±0.004 eV)

### CO[C@@H](C)Br and formamide, NC=O, O···H

distance (Å)  energy (eV)
1.64          -0.085
1.84          -0.211
2.04          -0.238
2.24          -0.224
2.44          -0.195
2.74          -0.150
3.04          -0.112
3.54          -0.070
4.04          -0.045
5.04          -0.021
6.04          -0.011
8.04          -0.005

### C#CC(F)(F)F and furan, c1ccoc1, C···C

distance (Å)  energy (eV)
3.09          -0.068
3.29          -0.126
3.49          -0.139
3.69          -0.131
3.89          -0.116
4.19          -0.091
4.49          -0.069
4.99          -0.044
5.49          -0.028
6.49          -0.013
7.49          -0.007
9.49          -0.002